Calculated electron affinities of radicals (isolated molecules, 298.15 K, machine-learned potential, ±0.02 eV)

| radical | anion | electron affinity (eV) |
| --- | --- | --- |
| [C]#CCCC(=O)NC | [C-]#CCCC(=O)NC | 3.505 |
| C#CC[CH]C(=O)NC | C#CC[CH-]C(=O)NC | 1.598 |
| C#CCCC(=O)[N]C | C#CCCC(=O)[N-]C | 2.806 |